## Geometry and vibrations of CO[C@]1(C)CC[C@@H]2CN[C@H](Cl)[C@H]21, C9H16ClNO (calculated, isolated molecules, Å, at the energy minimum)

Vibrational wavenumbers, cm⁻¹: 53, 84, 146, 169, 189, 227, 243, 253, 262, 317, 345, 374, 404, 467, 512, 527, 536, 565, 601, 675, 760, 787, 847, 902, 932, 955, 965, 979, 988, 1050, 1072, 1087, 1112, 1130, 1140, 1154, 1181, 1190, 1192, 1203, 1223, 1247, 1251, 1275, 1294, 1307, 1316, 1337, 1350, 1364, 1405, 1409, 1423, 1452, 1474, 1489, 1493, 1505, 1507, 1511, 1525, 1529, 2989, 3004, 3031, 3041, 3045, 3052, 3062, 3070, 3104, 3106, 3118, 3123, 3128, 3130, 3134, 3596
Zero-point energy: 6.695 eV
Entropy at 298.15 K (vibrations below 60 cm^-1 counted as 60): 443.7 J/(mol K)
Rotational constants (GHz): 1.026, 0.756, 0.558

28
CO[C@]1(C)CC[C@@H]2CN[C@H](Cl)[C@H]21
O 0.3928 2.0451 -0.9459
H 2.7341 1.0476 -1.1489
C 0.0006 0.1922 1.9773
C -0.4590 -1.4632 -1.2717
C -0.1003 -1.4193 0.2034
H -0.9896 3.3484 -1.5971
C 0.6907 0.6912 -0.6284
N -0.2591 -1.1416 2.4455
H 0.9311 -1.7609 0.3296
H -1.9618 -1.7459 1.2600
C -0.1717 0.0761 0.4723
H 2.5228 -0.2710 0.0097
H -1.5063 2.4123 -0.1834
H 2.3487 1.4159 0.5336
H -0.6859 -1.1880 3.3571
H 0.9535 0.5746 2.3284
C 0.3931 -0.2886 -1.8207
H -0.7459 -3.0024 1.5971
H -1.5243 -1.2624 -1.4040
H 1.3380 -0.6596 -2.2177
H -0.1029 0.2435 -2.6303
H -1.2109 0.3469 0.2665
H -0.2296 -2.4078 -1.7608
H -1.4734 1.6570 -1.7947
C -0.8904 -1.9450 1.3853
C 2.1666 0.7164 -0.2808
C -0.9682 2.3665 -1.1324
Cl -1.1925 1.4222 2.6510